Bond lengths and angles (calculated, isolated molecules, atoms numbered as in the SMILES, hydrogens last)

**Fc1ccc(-c2ccc(C(F)F)cc2)cc1**

bond: length (Å)
- F1-C2: 1.342
- C2:C3: 1.383
- C3:C4: 1.389
- C4:C5: 1.397
- C5-C6: 1.478
- C6:C7: 1.396
- C7:C8: 1.389
- C8:C9: 1.390
- C9-C10: 1.500
- C10-F11: 1.360
- C10-F12: 1.358
- C9:C13: 1.392
- C13:C14: 1.387
- C5:C15: 1.397
- C15:C16: 1.389
- C16:C2: 1.383
- C14:C6: 1.397
- C3-H17: 1.080
- C4-H18: 1.081
- C7-H19: 1.081
- C8-H20: 1.080
- C10-H21: 1.090
- C13-H22: 1.080
- C14-H23: 1.081
- C15-H24: 1.081
- C16-H25: 1.080

angle: value (degrees)
- F1-C2-C3: 118.9
- F1-C2-C16: 118.9
- C3-C2-C16: 122.2
- C2-C3-C4: 118.5
- C3-C4-C5: 121.1
- C4-C5-C6: 120.6
- C4-C5-C15: 118.5
- C6-C5-C15: 120.8
- C5-C6-C7: 120.7
- C5-C6-C14: 120.8
- C7-C6-C14: 118.5
- C6-C7-C8: 120.9
- C7-C8-C9: 120.0
- C8-C9-C10: 120.6

**Fc1ccc(-c2ccc(C3CC3)cc2)cc1**

bond: length (Å)
- F1-C2: 1.344
- C2:C3: 1.382
- C3:C4: 1.389
- C4:C5: 1.397
- C5-C6: 1.478
- C6:C7: 1.395
- C7:C8: 1.389
- C8:C9: 1.395
- C9-C10: 1.482
- C10-C11: 1.508
- C11-C12: 1.496
- C9:C13: 1.397
- C13:C14: 1.387
- C5:C15: 1.397
- C15:C16: 1.389
- C16:C2: 1.382
- C14:C6: 1.398
- C12-C10: 1.509
- C3-H17: 1.080
- C4-H18: 1.081
- C7-H19: 1.082
- C8-H20: 1.082
- C10-H21: 1.081
- C11-H22: 1.080
- C11-H23: 1.079
- C12-H24: 1.080
- C12-H25: 1.079
- C13-H26: 1.082
- C14-H27: 1.082
- C15-H28: 1.081
- C16-H29: 1.080

angle: value (degrees)
- F1-C2-C3: 118.9
- F1-C2-C16: 118.9
- C3-C2-C16: 122.1
- C2-C3-C4: 118.5
- C3-C4-C5: 121.2
- C4-C5-C6: 120.7
- C4-C5-C15: 118.4
- C6-C5-C15: 120.9
- C5-C6-C7: 121.0
- C5-C6-C14: 121.1
- C7-C6-C14: 117.9
- C6-C7-C8: 120.9
- C7-C8-C9: 121.2
- C8-C9-C10: 119.9

**Fc1ccc(-c2cccs2)cc1**

bond: length (Å)
- F1-C2: 1.343
- C2:C3: 1.383
- C3:C4: 1.388
- C4:C5: 1.398
- C5-C6: 1.466
- C6:C7: 1.372
- C7:C8: 1.420
- C8:C9: 1.365
- C9:S10: 1.711
- C5:C11: 1.398
- C11:C12: 1.389
- C12:C2: 1.382
- S10:C6: 1.724
- C3-H13: 1.080
- C4-H14: 1.081
- C7-H15: 1.080
- C8-H16: 1.079
- C9-H17: 1.077
- C11-H18: 1.082
- C12-H19: 1.080

angle: value (degrees)
- F1-C2-C3: 118.9
- F1-C2-C12: 119.0
- C3-C2-C12: 122.2
- C2-C3-C4: 118.6
- C3-C4-C5: 121.0
- C4-C5-C6: 120.2
- C4-C5-C11: 118.6
- C6-C5-C11: 121.2
- C5-C6-C7: 128.2
- C5-C6-S10: 121.3
- C7-C6-S10: 110.5
- C6-C7-C8: 113.1
- C7-C8-C9: 112.4
- C8-C9-S10: 111.6

**Fc1ccc(Br)cc1**

bond: length (Å)
- F1-C2: 1.342
- C2:C3: 1.383
- C3:C4: 1.390
- C4:C5: 1.389
- C5-Br6: 1.888
- C5:C7: 1.389
- C7:C8: 1.390
- C8:C2: 1.383
- C3-H9: 1.079
- C4-H10: 1.079
- C7-H11: 1.079
- C8-H12: 1.079

angle: value (degrees)
- F1-C2-C3: 118.8
- F1-C2-C8: 118.8
- C3-C2-C8: 122.4
- C2-C3-C4: 118.8
- C3-C4-C5: 119.4
- C4-C5-Br6: 119.3
- C4-C5-C7: 121.3
- Br6-C5-C7: 119.4
- C5-C7-C8: 119.4
- C7-C8-C2: 118.8